Bond lengths and angles, computed (isolated molecules, atoms numbered as in the SMILES, hydrogens last):

N#Cc1ccc([C@H]2C(=O)NC(=O)[C@@H]2C(F)F)cc1

{"bond": "N1#C2", "length_angstrom": 1.158}
{"bond": "C2-C3", "length_angstrom": 1.435}
{"bond": "C3:C4", "length_angstrom": 1.396}
{"bond": "C4:C5", "length_angstrom": 1.386}
{"bond": "C5:C6", "length_angstrom": 1.395}
{"bond": "C6-C7", "length_angstrom": 1.508}
{"bond": "C7-C8", "length_angstrom": 1.526}
{"bond": "C8=O9", "length_angstrom": 1.201}
{"bond": "C8-N10", "length_angstrom": 1.387}
{"bond": "N10-C11", "length_angstrom": 1.378}
{"bond": "C11=O12", "length_angstrom": 1.203}
{"bond": "C11-C13", "length_angstrom": 1.523}
{"bond": "C13-C14", "length_angstrom": 1.510}
{"bond": "C14-F15", "length_angstrom": 1.359}
{"bond": "C14-F16", "length_angstrom": 1.357}
{"bond": "C6:C17", "length_angstrom": 1.394}
{"bond": "C17:C18", "length_angstrom": 1.387}
{"bond": "C18:C3", "length_angstrom": 1.395}
{"bond": "C13-C7", "length_angstrom": 1.540}

{"angle": "N1-C2-C3", "value_degrees": 179.9}
{"angle": "C2-C3-C4", "value_degrees": 120.0}
{"angle": "C2-C3-C18", "value_degrees": 119.9}
{"angle": "C4-C3-C18", "value_degrees": 120.1}
{"angle": "C3-C4-C5", "value_degrees": 119.6}
{"angle": "C4-C5-C6", "value_degrees": 120.6}
{"angle": "C5-C6-C7", "value_degrees": 119.1}
{"angle": "C5-C6-C17", "value_degrees": 119.3}
{"angle": "C7-C6-C17", "value_degrees": 121.5}
{"angle": "C6-C7-C8", "value_degrees": 113.1}
{"angle": "C6-C7-C13", "value_degrees": 113.7}
{"angle": "C8-C7-C13", "value_degrees": 104.3}
{"angle": "C7-C8-O9", "value_degrees": 127.3}
{"angle": "C7-C8-N10", "value_degrees": 107.8}

C/C=C(\C)O

{"bond": "C1-C2", "length_angstrom": 1.496}
{"bond": "C2=C3", "length_angstrom": 1.336}
{"bond": "C3-C4", "length_angstrom": 1.489}
{"bond": "C3-O5", "length_angstrom": 1.374}

{"angle": "C1-C2-C3", "value_degrees": 126.7}
{"angle": "C2-C3-C4", "value_degrees": 128.1}
{"angle": "C2-C3-O5", "value_degrees": 122.3}
{"angle": "C4-C3-O5", "value_degrees": 109.6}

C=CC/C(C#CC)=N/O

{"bond": "C1=C2", "length_angstrom": 1.331}
{"bond": "C2-C3", "length_angstrom": 1.500}
{"bond": "C3-C4", "length_angstrom": 1.506}
{"bond": "C4-C5", "length_angstrom": 1.427}
{"bond": "C5#C6", "length_angstrom": 1.208}
{"bond": "C6-C7", "length_angstrom": 1.457}
{"bond": "C4=N8", "length_angstrom": 1.285}
{"bond": "N8-O9", "length_angstrom": 1.395}

{"angle": "C1-C2-C3", "value_degrees": 124.1}
{"angle": "C2-C3-C4", "value_degrees": 111.7}
{"angle": "C3-C4-C5", "value_degrees": 119.0}
{"angle": "C3-C4-N8", "value_degrees": 116.9}
{"angle": "C5-C4-N8", "value_degrees": 124.2}
{"angle": "C4-C5-C6", "value_degrees": 176.9}
{"angle": "C5-C6-C7", "value_degrees": 178.9}
{"angle": "C4-N8-O9", "value_degrees": 111.8}